**Bonds broken and formed, calculated (gas phase, 298.15 K, bond dissociation enthalpies in kJ/mol, from a machine-learned potential, ±3 kJ/mol)**

O=C(O)c1cncc(-c2ccccc2)c1 + O -> O=C(O)O + c1ccc(-c2cccnc2)cc1: ΔH 4.0 kJ/mol
  broken: C-C in O=C(O)c1cncc(-c2ccccc2)c1 445.7, O-H in O 496.4
  formed: C-O in O=C(O)O 465.2, C-H in c1ccc(-c2cccnc2)cc1 472.9

COCC=C=COc1ccccc1 + CCl -> C + COCC=C=COc1ccc(Cl)cc1: ΔH -20.5 kJ/mol
  broken: H-C in COCC=C=COc1ccccc1 474.5, C-Cl in CCl 349.7
  formed: H-C in C 438.0, C-Cl in COCC=C=COc1ccc(Cl)cc1 406.7

COC(=O)CC(N)CS + ClCl -> NC(Cl)CS + COC(=O)CCl: ΔH -81.6 kJ/mol
  broken: C-C in COC(=O)CC(N)CS 332.3, Cl-Cl in ClCl 242.0
  formed: C-Cl in NC(Cl)CS 337.0, C-Cl in COC(=O)CCl 318.9